Reaction thermochemistry (computed, isolated molecules, 298.15 K, ±0.03 eV)

| reaction | type | ΔH (eV) |
| --- | --- | --- |
| C[Si](C)(C)C=NCc1ccc(C#N)cc1 + methane, C ⇌ hydrogen cyanide, C#N + Cc1ccc(CN=C[Si](C)(C)C)cc1 | exchange of groups with methane | 0.421 |
| C[Si](C)(C)C=NCc1ccc(C#N)cc1 + chlorine, ClCl ⇌ C[Si](C)(C)C=NCc1ccc(C#N)c(Cl)c1 + hydrogen chloride, Cl | chlorination of the aromatic ring | -1.191 |
| N#CCC(C(=O)O)C(=O)O ⇌ N#CCCC(=O)O + carbon dioxide, O=C=O | loss of carbon dioxide | -0.486 |
| N#CCC(C(=O)O)C(=O)O + chlorine, ClCl ⇌ N#CCC(Cl)(C(=O)O)C(=O)O + hydrogen chloride, Cl | chlorination of a saturated carbon | -0.939 |
| CC(=O)c1nc(F)co1 + methane, C ⇌ ethane, CC + O=Cc1nc(F)co1 | exchange of groups with methane | 0.473 |
| CC(=O)c1nc(F)co1 + chlorine, ClCl ⇌ O=C(CCl)c1nc(F)co1 + hydrogen chloride, Cl | chlorination of a saturated carbon | -0.997 |